**Enthalpies of isomers of C5H5N5O4S (computed, gas phase, 298.15 K, ±0.03 eV)**

isomer	ΔH relative to the lowest isomer listed (eV)
CS(=O)(=O)COC(=O)n1nnc(C#N)n1	0.000
CS(=O)(=O)Cc1nnnn1C(=O)OC#N	0.281